## Conformers (calculated, isolated molecules, atoms numbered as in the SMILES, hydrogens last, from a machine-learned potential, ±0.004 eV)

### O=C(/C=C/[C@@H](O)c1ccncc1)C(F)F

conformer: shape | relative energy (eV)
1: O1-C2-C3-C4 0°; C3-C4-C5-O6 123°; C4-C5-O6-H19 -57°; C4-C5-C7-C8 69°; O1-C2-C13-F14 -120° | 0.000
2: O1-C2-C3-C4 -178°; C3-C4-C5-O6 125°; C4-C5-O6-H19 -59°; C4-C5-C7-C8 61°; O1-C2-C13-F14 120° | 0.007
3: O1-C2-C3-C4 -180°; C3-C4-C5-O6 -7°; C4-C5-O6-H19 -65°; C4-C5-C7-C8 76°; O1-C2-C13-F14 120° | 0.014
4: O1-C2-C3-C4 -179°; C3-C4-C5-O6 131°; C4-C5-O6-H19 175°; C4-C5-C7-C8 95°; O1-C2-C13-F14 120° | 0.030

### O=C(O)C[C@@H]1C[C@@H]1[C@@H]1CO1

1: O1-C2-O3-H11 -1°; O1-C2-C4-C5 -12°; C2-C4-C5-C6 148°; C6-C7-C8-C9 53° | 0.000
2: O1-C2-O3-H11 0°; O1-C2-C4-C5 -5°; C2-C4-C5-C6 -91°; C6-C7-C8-C9 52° | 0.045
3: O1-C2-O3-H11 1°; O1-C2-C4-C5 130°; C2-C4-C5-C6 160°; C6-C7-C8-C9 53° | 0.054
4: O1-C2-O3-H11 1°; O1-C2-C4-C5 -86°; C2-C4-C5-C6 -86°; C6-C7-C8-C9 55° | 0.076
5: O1-C2-O3-H11 0°; O1-C2-C4-C5 4°; C2-C4-C5-C6 148°; C6-C7-C8-C9 -180° | 0.103

### O=C(O)C[C@@H]1C[C@@H]1[C@H]1CO1

1: O1-C2-O3-H11 -1°; O1-C2-C4-C5 6°; C2-C4-C5-C6 149°; C6-C7-C8-C9 -148° | 0.000
2: O1-C2-O3-H11 -1°; O1-C2-C4-C5 -10°; C2-C4-C5-C6 -91°; C6-C7-C8-C9 132° | 0.025
3: O1-C2-O3-H11 0°; O1-C2-C4-C5 -6°; C2-C4-C5-C6 149°; C6-C7-C8-C9 3° | 0.036
4: O1-C2-O3-H11 0°; O1-C2-C4-C5 111°; C2-C4-C5-C6 -76°; C6-C7-C8-C9 131° | 0.040
5: O1-C2-O3-H11 2°; O1-C2-C4-C5 -138°; C2-C4-C5-C6 142°; C6-C7-C8-C9 127° | 0.055

### O=C(O)C[C@@H]1C[C@H]1[C@@H]1CO1

1: O1-C2-O3-H11 0°; O1-C2-C4-C5 1°; C2-C4-C5-C6 154°; C6-C7-C8-C9 116° | 0.000
2: O1-C2-O3-H11 0°; O1-C2-C4-C5 -6°; C2-C4-C5-C6 -87°; C6-C7-C8-C9 116° | 0.074
3: O1-C2-O3-H11 -1°; O1-C2-C4-C5 113°; C2-C4-C5-C6 -81°; C6-C7-C8-C9 116° | 0.075
4: O1-C2-O3-H11 0°; O1-C2-C4-C5 1°; C2-C4-C5-C6 152°; C6-C7-C8-C9 7° | 0.096
5: O1-C2-O3-H11 -1°; O1-C2-C4-C5 111°; C2-C4-C5-C6 -79°; C6-C7-C8-C9 -125° | 0.097

### C[Si](C)(CCC(=O)[C@@H]1CCC[C@@H]2CCCC[C@@H]2C1)n1cncc1Cl

1: C1-Si2-C4-C5 115°; Si2-C4-C5-C6 -56°; C4-C5-C6-O7 7°; C5-C6-C8-C9 -130°; C1-Si2-N19-C20 -1°; C11 on C12 equatorial; C18 on C17 axial | 0.000
2: C1-Si2-C4-C5 80°; Si2-C4-C5-C6 -59°; C4-C5-C6-O7 118°; C5-C6-C8-C9 -59°; C1-Si2-N19-C20 4°; C11 on C12 equatorial; C18 on C17 axial | 0.141
3: C1-Si2-C4-C5 71°; Si2-C4-C5-C6 -175°; C4-C5-C6-O7 100°; C5-C6-C8-C9 -91°; C1-Si2-N19-C20 -118°; C11 on C12 equatorial; C18 on C17 axial | 0.170
4: C1-Si2-C4-C5 -70°; Si2-C4-C5-C6 177°; C4-C5-C6-O7 132°; C5-C6-C8-C9 -56°; C1-Si2-N19-C20 0°; C11 on C12 equatorial; C18 on C17 axial | 0.178

### C[Si](C)(CCC(=O)[C@@H]1CCC[C@H]2CCCC[C@@H]2C1)n1cncc1Cl

1: C1-Si2-C4-C5 138°; Si2-C4-C5-C6 60°; C4-C5-C6-O7 7°; C5-C6-C8-C9 71°; C1-Si2-N19-C20 120°; C11 on C12 equatorial; C18 on C17 equatorial | 0.000
2: C1-Si2-C4-C5 71°; Si2-C4-C5-C6 -71°; C4-C5-C6-O7 -6°; C5-C6-C8-C9 -146°; C1-Si2-N19-C20 131°; C11 on C12 equatorial; C18 on C17 equatorial | 0.098
3: C1-Si2-C4-C5 166°; Si2-C4-C5-C6 -178°; C4-C5-C6-O7 10°; C5-C6-C8-C9 -147°; C1-Si2-N19-C20 119°; C11 on C12 equatorial; C18 on C17 equatorial | 0.120
4: C1-Si2-C4-C5 -76°; Si2-C4-C5-C6 -176°; C4-C5-C6-O7 3°; C5-C6-C8-C9 72°; C1-Si2-N19-C20 -2°; C11 on C12 equatorial; C18 on C17 equatorial | 0.135
5: C1-Si2-C4-C5 129°; Si2-C4-C5-C6 179°; C4-C5-C6-O7 6°; C5-C6-C8-C9 63°; C1-Si2-N19-C20 -4°; C11 on C12 equatorial; C18 on C17 equatorial | 0.221